# Bond dissociation enthalpy by substituent (calculated, gas phase, 298.15 K, ±0.5 kcal/mol)

| substituent | molecule | product | bond dissociation enthalpy (kcal/mol) |
| --- | --- | --- | --- |
| chloro | O=C(Cl)Cc1ccccc1 | O=[C]Cl + [CH2]c1ccccc1 | 74.0 |
| silyl | O=C([SiH3])Cc1ccccc1 | O=[C][SiH3] + [CH2]c1ccccc1 | 63.3 |
| allyl | C=CCC(=O)Cc1ccccc1 | C=CC[C]=O + [CH2]c1ccccc1 | 71.6 |
| 2-oxopropyl | CC(=O)CC(=O)Cc1ccccc1 | CC(=O)C[C]=O + [CH2]c1ccccc1 | 72.9 |
| acetyl | CC(=O)C(=O)Cc1ccccc1 | CC(=O)[C]=O + [CH2]c1ccccc1 | 71.9 |
| methoxy | COC(=O)Cc1ccccc1 | CO[C]=O + [CH2]c1ccccc1 | 80.7 |
| hydroxymethyl | O=C(CO)Cc1ccccc1 | O=[C]CO + [CH2]c1ccccc1 | 74.1 |
| cyanomethyl | N#CCC(=O)Cc1ccccc1 | N#CC[C]=O + [CH2]c1ccccc1 | 75.2 |
| dimethylamino | CN(C)C(=O)Cc1ccccc1 | CN(C)[C]=O + [CH2]c1ccccc1 | 73.0 |
| H | O=CCc1ccccc1 | [CH]=O + [CH2]c1ccccc1 | 70.9 |
| fluoromethyl | O=C(CF)Cc1ccccc1 | O=[C]CF + [CH2]c1ccccc1 | 73.0 |